Conformers of CC#CCCCCc1ccccc1, calculated (isolated molecules, atoms numbered as in the SMILES, hydrogens last, ±0.4 kJ/mol):

conformer	shape	energy above the lowest (kJ/mol)
1	C3-C4-C5-C6 57°; C4-C5-C6-C7 61°; C5-C6-C7-C8 58°; C6-C7-C8-C9 65°	0.0
2	C3-C4-C5-C6 63°; C4-C5-C6-C7 -178°; C5-C6-C7-C8 -63°; C6-C7-C8-C9 106°	0.1
3	C3-C4-C5-C6 63°; C4-C5-C6-C7 180°; C5-C6-C7-C8 -179°; C6-C7-C8-C9 -90°	0.6
4	C3-C4-C5-C6 -64°; C4-C5-C6-C7 179°; C5-C6-C7-C8 178°; C6-C7-C8-C9 88°	0.7
5	C3-C4-C5-C6 53°; C4-C5-C6-C7 58°; C5-C6-C7-C8 179°; C6-C7-C8-C9 -97°	0.7